Computed vibrations (isolated molecules, harmonic)

FC(F)c1cncnc1C[C@H]1C[C@H]1C#Cc1ccnnc1, C15H12F2N4:

Vibrational wavenumbers, cm⁻¹: 13, 20, 40, 42, 57, 69, 99, 112, 143, 172, 188, 222, 285, 300, 316, 346, 360, 376, 385, 432, 471, 482, 528, 547, 551, 568, 582, 650, 672, 709, 724, 751, 762, 810, 838, 852, 869, 871, 893, 934, 951, 964, 989, 997, 1004, 1021, 1027, 1068, 1072, 1086, 1099, 1112, 1117, 1123, 1144, 1166, 1170, 1194, 1214, 1216, 1263, 1285, 1297, 1313, 1324, 1346, 1375, 1390, 1400, 1406, 1434, 1444, 1466, 1481, 1490, 1498, 1573, 1607, 1623, 1632, 2291, 3051, 3088, 3104, 3148, 3181, 3192, 3192, 3195, 3200, 3202, 3208, 3244
Zero-point energy: 155.4 kcal/mol
Entropy at 298.15 K (vibrations below 60 cm^-1 counted as 60): 575.6 J/(mol K)
Rotational constants (GHz): 0.406, 0.259, 0.215

C#C[C@H](CC1CC1)C(=O)O, C8H10O2:

Vibrational wavenumbers, cm⁻¹: 38, 62, 84, 113, 131, 216, 268, 334, 381, 403, 462, 547, 591, 631, 651, 662, 748, 782, 808, 833, 852, 914, 962, 1012, 1026, 1050, 1077, 1094, 1139, 1153, 1193, 1206, 1228, 1262, 1278, 1313, 1363, 1405, 1431, 1474, 1483, 1520, 1822, 2178, 3052, 3061, 3107, 3140, 3148, 3175, 3228, 3242, 3464, 3769
Zero-point energy: 102.3 kcal/mol
Entropy at 298.15 K (vibrations below 60 cm^-1 counted as 60): 423.6 J/(mol K)
Rotational constants (GHz): 1.922, 0.880, 0.711

CC(C)(C/C=N\O)[C@H]1SCC[C@H]2C[C@@H](C(F)F)OC[C@]21Cl, C14H22ClF2NO2S:

Vibrational wavenumbers, cm⁻¹: 16, 41, 54, 68, 76, 103, 114, 152, 157, 167, 192, 198, 235, 250, 256, 275, 284, 303, 309, 328, 332, 336, 352, 376, 387, 391, 420, 436, 448, 468, 504, 511, 554, 591, 608, 666, 672, 693, 720, 738, 775, 782, 826, 850, 876, 888, 909, 924, 933, 945, 952, 968, 982, 1003, 1015, 1045, 1046, 1065, 1077, 1082, 1103, 1121, 1132, 1150, 1165, 1172, 1182, 1197, 1206, 1227, 1236, 1261, 1273, 1290, 1304, 1315, 1323, 1328, 1344, 1350, 1358, 1361, 1367, 1393, 1396, 1396, 1408, 1421, 1425, 1432, 1441, 1470, 1483, 1488, 1491, 1494, 1502, 1507, 1513, 1521, 1706, 3014, 3022, 3029, 3032, 3034, 3037, 3043, 3044, 3077, 3085, 3102, 3107, 3114, 3116, 3120, 3122, 3131, 3137, 3140, 3145, 3178, 3845
Zero-point energy: 223.9 kcal/mol
Entropy at 298.15 K (vibrations below 60 cm^-1 counted as 60): 620.9 J/(mol K)
Rotational constants (GHz): 0.521, 0.155, 0.140